Calculated deprotonation enthalpies (gas phase, 298.15 K, machine-learned potential, ±0.03 eV)

**CCC(C)(C[N+](=O)[O-])C1(N)CC(C)(N)Cc2nonc21**

{"ion_formed": "CCC(C)([CH-][N+](=O)[O-])C1(N)CC(C)(N)Cc2nonc21", "atom": "C", "deprotonation_enthalpy_ev": 14.842}
{"ion_formed": "CCC(C)(C[N+](=O)[O-])C1([NH-])CC(C)(N)Cc2nonc21", "atom": "N", "deprotonation_enthalpy_ev": 15.767}
{"ion_formed": "CCC(C)(C[N+](=O)[O-])C1(N)CC(C)([NH-])Cc2nonc21", "atom": "N", "deprotonation_enthalpy_ev": 15.777}

**C=CC(OC(=O)CCc1ccccc1)C(C)(C)C**

{"ion_formed": "C=CC(OC(=O)[CH-]Cc1ccccc1)C(C)(C)C", "atom": "C", "deprotonation_enthalpy_ev": 15.765}